**Isomers, computed (gas phase, 298.15 K, machine-learned potential, ±0.5 kcal/mol)**

C7H6N2:

isomer	enthalpy above the lowest of these (kcal/mol)
c1cnc2[nH]ccc2c1	0.0
Cc1ncccc1C#N	7.9
Cc1cncc(C#N)c1	10.5
c1ccc2[nH]ncc2c1	11.1
C#Cc1cccnc1N	34.7
CC#Cc1ccncn1	44.3
CC#C[C@@H](C#N)CC#N	56.2
C#Cc1cc(C=C)n[nH]1	65.2

C8H17NO3:

isomer	enthalpy above the lowest of these (kcal/mol)
CC(C)(C)COC(=O)[C@@H](N)CO	0.0
COC[C@@H](NC(C)(C)C)C(=O)O	7.3